Computed bond lengths and angles (isolated molecules, atoms numbered as in the SMILES, hydrogens last)

C#CC[C@@H]1O[C@@H]1[C@H]1CO1

bond,length (Å)
C1#C2,1.205
C2-C3,1.462
C3-C4,1.509
C4-O5,1.427
O5-C6,1.432
C6-C7,1.488
C7-C8,1.460
C8-O9,1.430
C6-C4,1.463
O9-C7,1.429

angle,value (degrees)
C1-C2-C3,177.9
C2-C3-C4,110.8
C3-C4-O5,116.4
C3-C4-C6,122.3
O5-C4-C6,59.4
C4-O5-C6,61.6
O5-C6-C7,117.7
O5-C6-C4,59.0
C7-C6-C4,122.2
C6-C7-C8,121.8
C6-C7-O9,115.5
C8-C7-O9,59.3
C7-C8-O9,59.3
C8-O9-C7,61.4

C#CC[C@@H]1O[C@H]1[C@H]1CO1

bond,length (Å)
C1#C2,1.205
C2-C3,1.462
C3-C4,1.507
C4-O5,1.430
O5-C6,1.428
C6-C7,1.490
C7-C8,1.462
C8-O9,1.432
C6-C4,1.460
O9-C7,1.421

angle,value (degrees)
C1-C2-C3,178.1
C2-C3-C4,111.3
C3-C4-O5,115.4
C3-C4-C6,121.2
O5-C4-C6,59.2
C4-O5-C6,61.4
O5-C6-C7,116.1
O5-C6-C4,59.3
C7-C6-C4,121.3
C6-C7-C8,120.8
C6-C7-O9,116.2
C8-C7-O9,59.6
C7-C8-O9,58.8
C8-O9-C7,61.6

C=C[C@@H](N/C=C/COC)c1ccc([N+](=O)[O-])cc1

bond,length (Å)
C1=C2,1.331
C2-C3,1.503
C3-N4,1.450
N4-C5,1.390
C5=C6,1.339
C6-C7,1.495
C7-O8,1.419
O8-C9,1.409
C3-C10,1.520
C10:C11,1.394
C11:C12,1.387
C12:C13,1.386
C13-N14,1.467
N14=O15,1.222
N14-O16,1.222
C13:C17,1.386
C17:C18,1.388
C18:C10,1.393

angle,value (degrees)
C1-C2-C3,123.7
C2-C3-N4,108.8
C2-C3-C10,109.3
N4-C3-C10,111.5
C3-N4-C5,119.3
N4-C5-C6,127.0
C5-C6-C7,121.8
C6-C7-O8,113.2
C7-O8-C9,112.6
C3-C10-C11,119.2
C3-C10-C18,121.3
C11-C10-C18,119.5
C10-C11-C12,120.8
C11-C12-C13,118.3

C=C[C@@H](OC/C=C/[C@@H]1CO1)OC(C)=O

bond,length (Å)
C1=C2,1.329
C2-C3,1.494
C3-O4,1.379
O4-C5,1.428
C5-C6,1.495
C6=C7,1.332
C7-C8,1.480
C8-C9,1.465
C9-O10,1.436
C3-O11,1.450
O11-C12,1.344
C12-C13,1.498
C12=O14,1.207
O10-C8,1.425

angle,value (degrees)
C1-C2-C3,124.1
C2-C3-O4,111.1
C2-C3-O11,107.8
O4-C3-O11,107.5
C3-O4-C5,114.4
O4-C5-C6,113.9
C5-C6-C7,122.4
C6-C7-C8,123.8
C7-C8-C9,121.3
C7-C8-O10,116.8
C9-C8-O10,59.6
C8-C9-O10,58.8
C9-O10-C8,61.6
C3-O11-C12,117.6

C=C[C@@H](OC/C=C/[C@H]1CO1)OC(C)=O

bond,length (Å)
C1=C2,1.330
C2-C3,1.489
C3-O4,1.387
O4-C5,1.428
C5-C6,1.494
C6=C7,1.332
C7-C8,1.479
C8-C9,1.468
C9-O10,1.428
C3-O11,1.445
O11-C12,1.349
C12-C13,1.497
C12=O14,1.205
O10-C8,1.429

angle,value (degrees)
C1-C2-C3,122.3
C2-C3-O4,108.8
C2-C3-O11,108.1
O4-C3-O11,108.1
C3-O4-C5,114.2
O4-C5-C6,113.2
C5-C6-C7,122.6
C6-C7-C8,123.7
C7-C8-C9,122.0
C7-C8-O10,116.6
C9-C8-O10,59.1
C8-C9-O10,59.1
C9-O10-C8,61.8
C3-O11-C12,117.6

O=CCC(=O)Nc1cccc(C=O)c1

bond,length (Å)
O1=C2,1.210
C2-C3,1.503
C3-C4,1.524
C4=O5,1.217
C4-N6,1.357
N6-C7,1.404
C7:C8,1.400
C8:C9,1.390
C9:C10,1.389
C10:C11,1.392
C11-C12,1.478
C12=O13,1.210
C11:C14,1.390
C14:C7,1.392

angle,value (degrees)
O1-C2-C3,126.5
C2-C3-C4,122.1
C3-C4-O5,118.6
C3-C4-N6,115.9
O5-C4-N6,125.5
C4-N6-C7,127.9
N6-C7-C8,123.6
N6-C7-C14,116.7
C8-C7-C14,119.7
C7-C8-C9,119.5
C8-C9-C10,120.9
C9-C10-C11,119.2
C10-C11-C12,119.6
C10-C11-C14,120.5